## Computed acidities of O=C(NC1CCOC1)NC(Cc1c[nH]nn1)C1CCCCO1 (isolated molecules, 298.15 K, from a machine-learned potential, ±0.7 kcal/mol)

ion formed,atom,deprotonation enthalpy (kcal/mol)
O=C(NC1CCOC1)NC(Cc1c[n-]nn1)C1CCCCO1,N,337.9
O=C([N-]C1CCOC1)NC(Cc1c[nH]nn1)C1CCCCO1,N,350.4
O=C([N-]C(Cc1c[nH]nn1)C1CCCCO1)NC1CCOC1,N,353.7